Deprotonation enthalpies of O=CC1CC(F)C(=O)O1, computed (gas phase, 298.15 K, ±0.5 kcal/mol):

ion formed,atom,deprotonation enthalpy (kcal/mol)
O=C[C-]1CC(F)C(=O)O1,C,347.5
O=CC1C[C-](F)C(=O)O1,C,356.2